Proton affinity by substituent (computed, gas phase, 298.15 K, machine-learned potential, ±0.5 kcal/mol)

| substituent | molecule | product | proton affinity (kcal/mol) |
| --- | --- | --- | --- |
| cyano | N#CN1CCOC(O)C1 | N#CN1CC[OH+]C(O)C1 | 185.0 |
| nitro | O=[N+]([O-])N1CCOC(O)C1 | O=[N+]([O-])N1CC[OH+]C(O)C1 | 187.0 |
| acetyl | CC(=O)N1CCOC(O)C1 | CC(=O)N1CC[OH+]C(O)C1 | 189.9 |
| fluoro | OC1CN(F)CCO1 | OC1CN(F)CC[OH+]1 | 190.3 |
| trifluoromethyl | OC1CN(C(F)(F)F)CCO1 | OC1CN(C(F)(F)F)CC[OH+]1 | 190.5 |
| chloro | OC1CN(Cl)CCO1 | OC1CN(Cl)CC[OH+]1 | 191.6 |
| mercapto | OC1CN(S)CCO1 | OC1CN(S)CC[OH+]1 | 192.2 |
| carboxy | O=C(O)N1CCOC(O)C1 | O=C(O)N1CC[OH+]C(O)C1 | 192.4 |
| ethynyl | C#CN1CCOC(O)C1 | C#CN1CC[OH+]C(O)C1 | 193.7 |
| hydroxy | OC1CN(O)CCO1 | OC1CN(O)CC[OH+]1 | 194.8 |
| methoxycarbonyl | COC(=O)N1CCOC(O)C1 | COC(=O)N1CC[OH+]C(O)C1 | 195.0 |
| acetoxy | CC(=O)ON1CCOC(O)C1 | CC(=O)ON1CC[OH+]C(O)C1 | 195.4 |
| vinyl | C=CN1CCOC(O)C1 | C=CN1CC[OH+]C(O)C1 | 196.9 |
| methylthio | CSN1CCOC(O)C1 | CSN1CC[OH+]C(O)C1 | 197.3 |
| amino | NN1CCOC(O)C1 | NN1CC[OH+]C(O)C1 | 198.9 |
| methylsulfonyl | CS(=O)(=O)N1CCOC(O)C1 | CS(=O)(=O)N1CC[OH+]C(O)C1 | 199.5 |
| methoxy | CON1CCOC(O)C1 | CON1CC[OH+]C(O)C1 | 199.7 |
| cyclopropyl | OC1CN(C2CC2)CCO1 | OC1CN(C2CC2)CC[OH+]1 | 200.4 |
| isopropyl | CC(C)N1CCOC(O)C1 | CC(C)N1CC[OH+]C(O)C1 | 201.9 |
| benzyl | OC1CN(Cc2ccccc2)CCO1 | OC1CN(Cc2ccccc2)CC[OH+]1 | 202.0 |